Calculated conformers of C=C(C)/C=N/OC(=O)Cc1ccc(OC)cc1 (isolated molecules, atoms numbered as in the SMILES, hydrogens last, machine-learned potential, ±0.004 eV)

conformer: shape, energy above the lowest (eV)
- 1: C1-C2-C4-N5 -179°; C4-N5-O6-C7 176°; N5-O6-C7-O8 -179°; O6-C7-C9-C10 -75°; C7-C9-C10-C11 -52°, 0.000
- 2: C1-C2-C4-N5 179°; C4-N5-O6-C7 -173°; N5-O6-C7-O8 -179°; O6-C7-C9-C10 70°; C7-C9-C10-C11 43°, 0.002
- 3: C1-C2-C4-N5 180°; C4-N5-O6-C7 176°; N5-O6-C7-O8 2°; O6-C7-C9-C10 84°; C7-C9-C10-C11 -104°, 0.020
- 4: C1-C2-C4-N5 -179°; C4-N5-O6-C7 -177°; N5-O6-C7-O8 -1°; O6-C7-C9-C10 -88°; C7-C9-C10-C11 118°, 0.020
- 5: C1-C2-C4-N5 180°; C4-N5-O6-C7 175°; N5-O6-C7-O8 2°; O6-C7-C9-C10 81°; C7-C9-C10-C11 -114°, 0.020